## Geometry and vibrations, computed (isolated molecules, Å, at the energy minimum)

### COC(=O)[C@@H]1CC[C@@](C)(NC(=O)c2ncn[nH]2)[C@@H](Cl)[C@H](C(=O)O)N1, C13H18ClN5O5

Frequencies (harmonic, cm-1): 28, 38, 42, 44, 48, 57, 76, 98, 105, 122, 138, 156, 173, 181, 190, 208, 216, 242, 258, 270, 289, 308, 334, 337, 353, 369, 408, 419, 437, 476, 506, 532, 550, 560, 569, 620, 627, 654, 672, 679, 687, 710, 744, 755, 792, 803, 843, 864, 877, 906, 921, 923, 944, 973, 979, 992, 1021, 1039, 1050, 1066, 1085, 1126, 1149, 1159, 1162, 1186, 1186, 1199, 1216, 1220, 1233, 1254, 1260, 1272, 1291, 1297, 1307, 1320, 1328, 1338, 1356, 1375, 1379, 1398, 1404, 1413, 1420, 1427, 1480, 1486, 1495, 1497, 1503, 1508, 1511, 1515, 1526, 1554, 1608, 1734, 1792, 1825, 2957, 2997, 3031, 3049, 3051, 3068, 3079, 3108, 3129, 3150, 3152, 3158, 3184, 3277, 3544, 3582, 3659, 3778
Zero-point energy: 208.8 kcal/mol
Entropy at 298.15 K (vibrations below 60 cm^-1 counted as 60): 673.2 J/(mol K)
Rotational constants (GHz): 0.414, 0.120, 0.104

42
COC(=O)[C@@H]1CC[C@@](C)(NC(=O)c2ncn[nH]2)[C@@H](Cl)[C@H](C(=O)O)N1 C13H18ClN5O5
C -0.26 0.09 -0.73
O -0.75 0.97 4.43
H -2.14 0.19 1.57
C 1.05 -0.60 -0.29
C -0.20 -0.07 2.38
C -1.33 -0.97 -1.02
C -1.11 0.89 5.82
N -0.12 -1.38 1.79
H 1.48 0.03 -5.68
H 1.55 -4.24 -0.88
H -2.06 0.38 5.93
C 0.79 -3.04 0.32
N 0.03 0.82 -1.97
N 0.52 2.60 -4.13
C 0.90 3.00 -5.37
O -0.01 -3.84 0.73
Cl 2.31 0.63 0.10
C -0.60 -0.22 3.84
H -0.35 0.36 6.38
C 0.95 -1.63 0.86
C 0.51 0.29 -3.11
H -1.44 1.69 2.17
H -0.17 -2.11 2.49
H 0.03 1.92 0.32
O 0.77 -0.89 -3.32
H 0.77 0.46 2.39
H 0.85 4.02 -5.70
O 1.70 -3.33 -0.62
C -1.22 0.77 1.62
C -0.76 1.18 0.23
H -1.19 1.92 6.15
N 1.22 0.95 -5.37
H 1.95 -1.63 1.32
H -1.58 -1.52 -0.12
N 1.33 2.03 -6.16
H -0.98 -1.66 -1.79
H -2.23 -0.47 -1.39
H 1.45 -1.11 -1.16
H -0.05 1.83 -1.97
C 0.74 1.30 -4.17
O -0.74 -1.28 4.40
H -1.60 1.67 -0.28

### COC(=O)[C@@H]1CC[C@@](C)(NC(=O)c2ncn[nH]2)[C@H](Cl)[C@H](C(=O)O)N1, C13H18ClN5O5

Frequencies (harmonic, cm-1): 25, 35, 39, 47, 57, 70, 77, 89, 112, 129, 140, 154, 161, 183, 204, 209, 224, 233, 251, 277, 293, 307, 318, 321, 353, 384, 407, 425, 471, 479, 512, 535, 566, 570, 572, 595, 629, 635, 665, 681, 683, 710, 733, 778, 800, 803, 811, 862, 874, 887, 907, 940, 950, 956, 977, 979, 1014, 1025, 1047, 1064, 1073, 1126, 1143, 1151, 1159, 1185, 1186, 1199, 1214, 1220, 1238, 1248, 1266, 1274, 1291, 1298, 1305, 1322, 1337, 1352, 1360, 1367, 1374, 1400, 1409, 1412, 1419, 1426, 1478, 1482, 1492, 1496, 1497, 1507, 1512, 1513, 1542, 1551, 1604, 1742, 1785, 1826, 2978, 3039, 3045, 3052, 3056, 3066, 3105, 3118, 3122, 3134, 3149, 3154, 3184, 3278, 3570, 3580, 3658, 3774
Zero-point energy: 208.8 kcal/mol
Entropy at 298.15 K (vibrations below 60 cm^-1 counted as 60): 669.9 J/(mol K)
Rotational constants (GHz): 0.418, 0.138, 0.127

42
COC(=O)[C@@H]1CC[C@@](C)(NC(=O)c2ncn[nH]2)[C@H](Cl)[C@H](C(=O)O)N1 C13H18ClN5O5
Cl 0.67 1.67 2.00
O 2.34 -1.99 1.51
C -1.35 -2.36 0.65
H 1.61 1.74 -2.44
H -2.40 -5.21 -2.75
N -1.32 -1.20 -0.03
C 2.22 4.83 0.07
C -2.16 0.39 1.63
H 3.09 -2.24 2.06
H 0.30 -0.64 1.98
N 1.99 0.80 -0.65
H -3.15 0.31 1.18
C -1.68 -3.52 -0.22
N -1.74 -4.77 0.26
H -2.04 1.39 2.04
H -1.59 -5.06 1.21
C 0.31 0.11 1.19
O 2.21 3.47 -0.39
H 2.69 1.33 -0.15
C 2.62 -0.77 1.02
C -0.26 1.09 -1.72
O -1.13 -2.53 1.84
N -1.94 -3.52 -1.52
H 1.08 -1.07 -0.40
O 0.14 3.84 -1.18
C 1.46 -0.23 0.20
H 3.19 4.96 0.53
C 1.13 1.64 -1.46
C -2.16 -4.83 -1.77
H -1.23 2.15 -0.11
H -1.55 -1.26 -1.01
N -2.05 -5.63 -0.72
H 1.42 4.98 0.80
H 2.08 5.51 -0.76
C 1.07 3.09 -0.98
C -1.10 0.13 0.56
H -0.68 1.68 -2.53
H -2.26 1.03 -0.95
O 3.65 -0.19 1.23
H -2.08 -0.34 2.44
H -0.15 0.07 -2.10
C -1.25 1.15 -0.55

### O=C(OCC(F)F)N1CC[C@@H](COc2cnns2)[C@@H]2OCO[C@H]21, C12H15F2N3O5S

Frequencies (harmonic, cm-1): 15, 18, 21, 26, 40, 43, 59, 82, 92, 101, 122, 156, 163, 178, 189, 248, 266, 288, 304, 339, 374, 391, 431, 432, 471, 489, 507, 513, 539, 564, 568, 616, 634, 644, 717, 730, 744, 749, 787, 826, 835, 873, 886, 922, 940, 961, 987, 1007, 1018, 1021, 1053, 1076, 1106, 1112, 1126, 1129, 1140, 1144, 1150, 1168, 1170, 1182, 1198, 1224, 1230, 1244, 1250, 1258, 1267, 1288, 1311, 1324, 1331, 1342, 1346, 1360, 1366, 1390, 1395, 1403, 1410, 1418, 1433, 1445, 1461, 1475, 1490, 1508, 1512, 1525, 1545, 1557, 1787, 2999, 3020, 3023, 3044, 3053, 3065, 3073, 3076, 3082, 3106, 3107, 3114, 3145, 3150, 3254
Zero-point energy: 181.4 kcal/mol
Entropy at 298.15 K (vibrations below 60 cm^-1 counted as 60): 646.4 J/(mol K)
Rotational constants (GHz): 0.711, 0.086, 0.081

38
O=C(OCC(F)F)N1CC[C@@H](COc2cnns2)[C@@H]2OCO[C@H]21 C12H15F2N3O5S
C 1.16 1.72 2.02
C -4.65 -1.61 2.08
H -4.07 -2.51 2.18
H -0.79 0.12 -2.30
C -0.27 -1.34 -0.82
H -1.28 1.87 -0.90
C 1.00 0.55 0.09
H -0.60 -0.05 1.34
C -2.82 0.95 0.21
H -0.70 -1.82 0.05
O 1.82 0.73 1.24
O 2.16 -2.15 -1.92
N -6.48 -0.39 2.43
H 5.51 0.44 -0.29
F 5.04 1.52 -1.89
N -5.89 -1.51 2.61
C 2.12 -1.18 -1.21
S -5.49 0.69 1.55
C -1.21 -0.26 -1.37
H -0.09 -2.10 -1.57
H -3.57 1.10 -0.57
C -0.37 0.79 0.68
H 1.26 1.31 -0.65
C -1.43 0.92 -0.38
C 4.34 -0.72 -1.72
C 5.38 0.32 -1.36
F 6.56 -0.05 -1.92
O 3.16 -0.34 -1.03
O -3.05 -0.31 0.84
C -4.23 -0.46 1.44
H 4.18 -0.72 -2.80
O -0.12 1.95 1.45
H -2.17 -0.73 -1.61
H 1.07 1.33 3.04
H -2.91 1.75 0.95
N 1.04 -0.77 -0.48
H 4.68 -1.70 -1.41
H 1.70 2.66 2.01

### O=C(OCC(F)F)N1CC[C@@H](COc2cnns2)[C@H]2OCO[C@H]21, C12H15F2N3O5S

Frequencies (harmonic, cm-1): 14, 28, 29, 39, 48, 58, 79, 90, 98, 114, 150, 157, 171, 222, 241, 248, 264, 289, 291, 308, 346, 415, 437, 458, 471, 495, 529, 551, 557, 558, 584, 613, 645, 686, 727, 757, 783, 788, 808, 811, 815, 853, 876, 916, 936, 968, 971, 981, 1012, 1036, 1052, 1055, 1081, 1113, 1123, 1127, 1132, 1147, 1148, 1153, 1169, 1184, 1193, 1232, 1244, 1255, 1260, 1277, 1311, 1318, 1319, 1332, 1333, 1339, 1342, 1354, 1366, 1386, 1396, 1404, 1411, 1417, 1426, 1437, 1458, 1470, 1484, 1501, 1512, 1529, 1544, 1552, 1780, 2993, 3032, 3039, 3057, 3064, 3073, 3094, 3099, 3100, 3110, 3120, 3136, 3145, 3170, 3259
Zero-point energy: 182.2 kcal/mol
Entropy at 298.15 K (vibrations below 60 cm^-1 counted as 60): 637.1 J/(mol K)
Rotational constants (GHz): 0.474, 0.089, 0.082

38
O=C(OCC(F)F)N1CC[C@@H](COc2cnns2)[C@H]2OCO[C@H]21 C12H15F2N3O5S
H 2.07 -1.00 -0.70
H 1.02 0.26 -2.37
C -2.95 -1.03 -0.34
C -1.24 0.36 0.20
H -0.54 -0.53 -2.17
H -3.57 -1.02 0.56
C -0.57 2.18 -1.38
O -1.84 -1.87 -0.17
C -1.66 4.69 -2.16
O 2.18 -2.76 0.91
H 3.65 -4.09 1.26
H 2.17 -4.36 2.24
H 2.75 -2.30 3.57
H -1.44 1.96 -2.01
H 0.71 1.19 0.01
F 4.36 -1.94 2.46
H 1.04 -2.19 -1.48
N -2.43 6.51 -1.12
C -1.44 4.28 -0.87
F 4.15 -3.70 3.74
N -2.21 5.93 -2.25
O -0.93 3.14 -0.39
H -1.43 0.99 1.07
C 3.47 -2.83 2.96
H -1.17 -1.26 1.69
H -3.52 -1.36 -1.21
C 0.96 -2.35 1.33
C 1.04 -1.27 -0.89
O -2.43 0.25 -0.59
C 0.33 -0.15 -1.63
H -1.46 4.14 -3.06
O 0.47 -2.66 2.39
S -1.95 5.52 0.18
C 2.85 -3.62 1.83
C -0.95 -1.10 0.63
C -0.12 0.93 -0.66
H 0.24 2.58 -2.00
N 0.39 -1.51 0.41

### O=C(N/C=C\C(F)(F)c1ccccc1)c1ccsc1C(F)F, C15H11F4NOS

Frequencies (harmonic, cm-1): 25, 37, 48, 49, 58, 89, 98, 120, 136, 146, 179, 188, 215, 249, 260, 306, 317, 350, 370, 379, 404, 409, 485, 507, 516, 533, 560, 573, 595, 625, 638, 650, 684, 698, 710, 724, 731, 758, 765, 787, 803, 833, 866, 873, 924, 948, 984, 996, 997, 1013, 1018, 1024, 1039, 1055, 1060, 1100, 1105, 1123, 1144, 1173, 1181, 1198, 1203, 1232, 1271, 1296, 1302, 1330, 1356, 1385, 1393, 1406, 1432, 1481, 1486, 1532, 1541, 1580, 1634, 1653, 1714, 1743, 3105, 3186, 3195, 3203, 3210, 3216, 3222, 3236, 3236, 3256, 3595
Zero-point energy: 147.3 kcal/mol
Entropy at 298.15 K (vibrations below 60 cm^-1 counted as 60): 600.4 J/(mol K)
Rotational constants (GHz): 0.412, 0.207, 0.166

33
O=C(N/C=C\C(F)(F)c1ccccc1)c1ccsc1C(F)F C15H11F4NOS
H -0.16 -4.34 -4.05
F 1.80 2.20 2.99
F -2.19 -2.13 0.23
C -0.62 2.21 0.73
H 1.54 -2.31 -4.00
F 1.81 0.13 2.30
H -2.84 0.15 3.13
H -2.45 2.83 -0.19
H -0.39 0.11 3.38
C -0.09 -3.56 -3.31
H 2.91 2.69 0.87
C 2.29 1.81 0.75
C 0.58 -1.69 -2.12
H 1.23 -0.55 0.12
H 2.86 1.50 -1.27
C -0.04 1.45 1.74
C 1.46 1.41 1.92
F -0.15 -1.86 0.96
C 1.42 -0.48 -1.94
H -1.13 -0.48 -0.09
O 1.96 0.05 -2.90
C -1.00 -1.56 -0.07
C -2.00 2.24 0.59
C -2.81 1.50 1.45
C 0.78 -2.52 -3.26
N 1.55 0.01 -0.66
S -1.18 -3.55 -1.99
C 2.29 1.16 -0.42
H 0.01 2.78 0.06
C -2.22 0.73 2.46
C -0.47 -2.14 -1.34
H -3.88 1.51 1.33
C -0.84 0.71 2.61

### CC(C)[C@@H]1CCC[C@H]1C=O, C9H16O

Frequencies (harmonic, cm-1): 58, 69, 100, 181, 198, 236, 250, 277, 323, 338, 364, 423, 462, 541, 607, 706, 790, 847, 879, 899, 922, 931, 942, 973, 985, 1001, 1016, 1048, 1084, 1098, 1134, 1164, 1192, 1199, 1224, 1251, 1275, 1294, 1319, 1333, 1348, 1350, 1357, 1374, 1393, 1407, 1420, 1423, 1487, 1494, 1496, 1501, 1512, 1512, 1520, 1774, 2912, 2980, 3004, 3022, 3026, 3030, 3036, 3044, 3057, 3098, 3101, 3102, 3108, 3111, 3121, 3124
Zero-point energy: 147.5 kcal/mol
Entropy at 298.15 K (vibrations below 60 cm^-1 counted as 60): 422.8 J/(mol K)
Rotational constants (GHz): 1.887, 1.005, 0.741

26
CC(C)[C@@H]1CCC[C@H]1C=O C9H16O
H -1.28 0.27 -0.30
H -1.89 -2.19 -0.55
H -0.44 -0.57 2.54
H -1.95 -1.04 1.75
H 1.04 0.70 1.44
C 0.90 1.40 -1.79
H 0.05 2.06 -1.99
C -0.90 -1.31 1.88
H -0.28 -0.37 -2.36
C 0.41 -0.03 -1.59
H 1.26 -0.71 -1.58
C 1.51 1.74 -0.44
H -0.85 -3.41 0.18
C -0.23 -0.02 -0.19
H -1.22 1.69 1.79
H 2.49 1.26 -0.34
H -0.34 -2.58 -1.29
H 1.60 1.50 -2.62
C 0.53 1.12 0.57
H 0.85 -1.63 0.68
O -0.51 3.29 0.80
C -0.20 -1.37 0.52
C -0.47 2.12 1.09
C -0.85 -2.45 -0.34
H -0.85 -2.27 2.38
H 1.63 2.81 -0.27